Enthalpies of isomers of C6H12N2OS, computed (isolated molecules, 298.15 K, machine-learned potential, ±0.8 kJ/mol):

isomer: ΔH relative to the lowest isomer listed (kJ/mol)
CN(C)[C@@H](C#N)C[S@](C)=O: 1.1
CN(C)[C@@H](C#N)C[S@@](C)=O: 0.0